**Calculated enthalpies of homolysis (gas phase, 298.15 K, from a machine-learned potential, ±0.5 kcal/mol)**

**Cc1coc([N+](=O)[O-])n1**

bond: radicals formed | enthalpy of homolysis (kcal/mol)
- C-N: Cc1co[c]n1 + O=[N+][O-] | 68.7
- C-H: [CH2]c1coc([N+](=O)[O-])n1 + hydrogen atom, [H] | 92.3
- C-C: methyl radical, [CH3] + O=[N+]([O-])c1n[c]co1 | 113.4
- C-H: Cc1[c]oc([N+](=O)[O-])n1 + hydrogen atom, [H] | 122.1

**Cc1cocn1**

- C-H: [CH2]c1cocn1 + hydrogen atom, [H] | 91.3
- C-C: methyl radical, [CH3] + [c]1cocn1 | 111.7
- C-H: Cc1co[c]n1 + hydrogen atom, [H] | 118.6
- C-H: Cc1[c]ocn1 + hydrogen atom, [H] | 121.4

**Cc1nc(-c2ccccc2)co1**

- C-H: [CH2]c1nc(-c2ccccc2)co1 + hydrogen atom, [H] | 90.3
- C-H: Cc1nc(-c2[c]cccc2)co1 + hydrogen atom, [H] | 112.3
- C-H: Cc1nc(-c2c[c]ccc2)co1 + hydrogen atom, [H] | 112.6
- C-H: Cc1nc(-c2cc[c]cc2)co1 + hydrogen atom, [H] | 112.9
- C-C: methyl radical, [CH3] + [c]1nc(-c2ccccc2)co1 | 113.8
- C-H: Cc1nc(-c2ccccc2)[c]o1 + hydrogen atom, [H] | 120.7
- C-C: Cc1n[c]co1 + phenyl radical, [c]1ccccc1 | 125.9